Computed enthalpies of homolysis of CC(C)CNCF (isolated molecules, 298.15 K, ±0.019 eV)

| bond | radicals formed | enthalpy of homolysis (eV) |
| --- | --- | --- |
| C-C | methyl radical, [CH3] + C[CH]CNCF | 3.840 |
| C-C | isopropyl radical, C[CH]C + [CH2]NCF | 3.576 |
| C-N | [CH2]C(C)C + [NH]CF | 3.740 |
| C-N | CC(C)C[NH] + [CH2]F | 3.972 |
| C-F | [CH2]NCC(C)C + fluorine atom, [F] | 4.862 |
| C-H | [CH2]C(C)CNCF + hydrogen atom, [H] | 4.417 |
| C-H | C[C](C)CNCF + hydrogen atom, [H] | 4.210 |
| C-H | CC(C)[CH]NCF + hydrogen atom, [H] | 4.081 |
| N-H | CC(C)C[N]CF + hydrogen atom, [H] | 4.289 |
| C-H | CC(C)CN[CH]F + hydrogen atom, [H] | 4.299 |